Vibrations of O=C(N[C@H]([N+](=O)[O-])C(F)(F)F)c1ccccc1, C9H7F3N2O3 (calculated, gas phase, harmonic)

Vibrational wavenumbers, cm⁻¹: 25, 36, 47, 58, 64, 91, 148, 169, 193, 246, 304, 314, 344, 364, 409, 429, 472, 538, 542, 548, 576, 624, 657, 686, 700, 718, 738, 793, 814, 847, 865, 922, 944, 952, 998, 1016, 1018, 1047, 1097, 1115, 1177, 1183, 1200, 1228, 1258, 1273, 1294, 1327, 1335, 1354, 1373, 1400, 1483, 1524, 1544, 1631, 1640, 1652, 1761, 3168, 3184, 3192, 3202, 3211, 3217, 3617
Zero-point energy: 430 kJ/mol
Entropy at 298.15 K (vibrations below 60 cm^-1 counted as 60): 518.9 J/(mol K)
Rotational constants (GHz): 0.969, 0.255, 0.228